Heats of reaction (computed, gas phase, 298.15 K, ±0.5 kcal/mol)

reaction,heat of reaction (kcal/mol),Gibbs energy of reaction (kcal/mol)
CC([SiH3])CC=O + C ⇌ CC(C)[SiH3] + CC=O,2.6,0.4
CC([SiH3])CC=O + NO ⇌ CC([SiH3])CC=NO + O,-12.6,-11.5